## Calculated vibrations (isolated molecules, harmonic)

### CC(C)[C@@H]1CCC[C@@H](Br)N1, C8H16BrN

Harmonic vibrations (cm^-1): 47, 68, 120, 176, 208, 234, 255, 260, 320, 365, 395, 409, 463, 469, 490, 532, 674, 744, 816, 866, 888, 901, 931, 944, 975, 980, 1009, 1077, 1088, 1105, 1121, 1170, 1180, 1197, 1206, 1239, 1273, 1292, 1310, 1346, 1358, 1375, 1383, 1390, 1402, 1410, 1424, 1434, 1476, 1487, 1492, 1499, 1501, 1510, 1520, 1539, 2950, 3024, 3028, 3030, 3030, 3034, 3047, 3094, 3103, 3105, 3106, 3112, 3118, 3128, 3154, 3583
Zero-point energy: 147.2 kcal/mol
Entropy at 298.15 K (vibrations below 60 cm^-1 counted as 60): 435.3 J/(mol K)
Rotational constants (GHz): 1.443, 0.566, 0.473

### CC(C)[C@@H]1CCC[C@H](Br)N1, C8H16BrN

Harmonic vibrations (cm^-1): 47, 108, 122, 134, 205, 227, 251, 274, 284, 344, 386, 423, 445, 474, 517, 539, 733, 804, 831, 872, 882, 925, 931, 949, 976, 979, 1005, 1078, 1100, 1120, 1138, 1159, 1187, 1201, 1203, 1240, 1254, 1291, 1307, 1340, 1351, 1365, 1370, 1384, 1394, 1407, 1414, 1424, 1477, 1486, 1489, 1492, 1501, 1509, 1516, 1534, 2897, 3001, 3024, 3027, 3030, 3035, 3037, 3056, 3085, 3100, 3103, 3106, 3113, 3114, 3128, 3546
Zero-point energy: 147.0 kcal/mol
Entropy at 298.15 K (vibrations below 60 cm^-1 counted as 60): 435.1 J/(mol K)
Rotational constants (GHz): 1.637, 0.477, 0.381

### CC(C)[C@@H]1CCC[C@H](C(C)C)N1, C11H23N

Harmonic vibrations (cm^-1): 46, 48, 115, 120, 129, 193, 222, 226, 228, 266, 281, 317, 346, 369, 401, 418, 442, 444, 455, 495, 553, 561, 791, 828, 834, 876, 882, 918, 928, 929, 935, 968, 975, 980, 999, 1001, 1090, 1097, 1106, 1124, 1147, 1166, 1189, 1192, 1199, 1207, 1218, 1251, 1287, 1301, 1311, 1339, 1346, 1357, 1366, 1370, 1375, 1389, 1401, 1403, 1409, 1415, 1421, 1424, 1477, 1486, 1488, 1491, 1493, 1500, 1508, 1508, 1512, 1518, 1529, 1541, 2879, 2882, 3017, 3024, 3024, 3027, 3027, 3029, 3030, 3033, 3034, 3075, 3095, 3097, 3097, 3098, 3103, 3103, 3109, 3109, 3126, 3126, 3570
Zero-point energy: 206.1 kcal/mol
Entropy at 298.15 K (vibrations below 60 cm^-1 counted as 60): 478.1 J/(mol K)
Rotational constants (GHz): 1.451, 0.571, 0.429

### CC(C)[C@@H]1CCC[C@@H](C(F)(F)F)N1, C9H16F3N

Harmonic vibrations (cm^-1): 46, 61, 77, 129, 164, 198, 223, 242, 270, 299, 331, 364, 397, 408, 425, 439, 492, 523, 570, 579, 631, 712, 796, 804, 848, 872, 895, 917, 931, 941, 977, 983, 1006, 1077, 1091, 1102, 1134, 1145, 1178, 1189, 1196, 1200, 1223, 1244, 1305, 1311, 1316, 1337, 1355, 1370, 1374, 1392, 1396, 1398, 1406, 1424, 1434, 1484, 1493, 1494, 1505, 1508, 1512, 1516, 1525, 2957, 3016, 3023, 3029, 3032, 3041, 3052, 3054, 3087, 3096, 3102, 3105, 3110, 3111, 3125, 3547
Zero-point energy: 156.8 kcal/mol
Entropy at 298.15 K (vibrations below 60 cm^-1 counted as 60): 467.4 J/(mol K)
Rotational constants (GHz): 1.308, 0.519, 0.431

### CC(C)[C@@H]1CCC[C@H](C(F)(F)F)N1, C9H16F3N

Harmonic vibrations (cm^-1): 46, 56, 107, 123, 128, 195, 226, 249, 260, 284, 310, 337, 393, 396, 434, 450, 482, 512, 537, 574, 600, 703, 809, 834, 848, 881, 890, 929, 931, 961, 980, 985, 1009, 1085, 1107, 1120, 1139, 1170, 1180, 1190, 1196, 1203, 1221, 1253, 1294, 1310, 1316, 1342, 1350, 1365, 1378, 1384, 1389, 1406, 1411, 1423, 1437, 1481, 1492, 1493, 1499, 1504, 1510, 1519, 1540, 2890, 2947, 3023, 3026, 3030, 3034, 3037, 3056, 3086, 3101, 3104, 3107, 3111, 3114, 3129, 3548
Zero-point energy: 156.5 kcal/mol
Entropy at 298.15 K (vibrations below 60 cm^-1 counted as 60): 469.9 J/(mol K)
Rotational constants (GHz): 1.320, 0.480, 0.386

### CC(C)[C@@H]1CCC[C@@H](Cc2ccccc2)N1, C15H23N

Harmonic vibrations (cm^-1): 16, 38, 50, 79, 105, 142, 177, 213, 232, 248, 261, 319, 347, 369, 378, 408, 412, 431, 465, 478, 510, 518, 592, 627, 636, 712, 752, 786, 812, 830, 847, 859, 882, 893, 899, 927, 931, 956, 973, 976, 987, 992, 1004, 1019, 1029, 1050, 1085, 1087, 1098, 1116, 1138, 1162, 1172, 1180, 1198, 1199, 1204, 1223, 1233, 1246, 1291, 1304, 1310, 1334, 1338, 1353, 1359, 1367, 1376, 1385, 1393, 1395, 1406, 1410, 1422, 1478, 1484, 1488, 1489, 1492, 1496, 1505, 1508, 1516, 1533, 1535, 1631, 1653, 2894, 3024, 3025, 3026, 3027, 3029, 3033, 3034, 3040, 3074, 3085, 3091, 3096, 3097, 3103, 3112, 3126, 3166, 3167, 3184, 3193, 3206, 3535
Zero-point energy: 221.8 kcal/mol
Entropy at 298.15 K (vibrations below 60 cm^-1 counted as 60): 515.4 J/(mol K)
Rotational constants (GHz): 0.771, 0.381, 0.285